Proton affinities, computed (gas phase, 298.15 K, ±0.5 kcal/mol):

**C=C(C)CC(=O)C1CC1**

{"ion_formed": "C=C(C)CC(=[OH+])C1CC1", "atom": "O", "proton_affinity_kcal_per_mol": 210.3}

**NC(CF)CCO**

{"ion_formed": "[NH3+]C(CF)CCO", "atom": "N", "proton_affinity_kcal_per_mol": 225.1}

**CS(=O)(=O)C(N)C(=O)OCc1ccccc1**

{"ion_formed": "CS(=O)(=O)C([NH3+])C(=O)OCc1ccccc1", "atom": "N", "proton_affinity_kcal_per_mol": 212.5}
{"ion_formed": "CS(=O)(=O)C(N)C(=[OH+])OCc1ccccc1", "atom": "O", "proton_affinity_kcal_per_mol": 203.9}
{"ion_formed": "CS(=O)(=[OH+])C(N)C(=O)OCc1ccccc1", "atom": "O", "proton_affinity_kcal_per_mol": 202.7}